**Acidities of O=P(O)(O)CBr (calculated, isolated molecules, 298.15 K, from a machine-learned potential, ±0.4 kcal/mol)**

ion formed,atom,deprotonation enthalpy (kcal/mol)
O=P([O-])(O)CBr,O,323.0